**Molecules in contact (computed, gas phase, best geometry found, against the relaxed molecules far apart, ±0.4 kJ/mol)**

pair	interaction energy (kJ/mol)	closest contact
CC1C=CC=C1 with N-methylacetamide, CNC(C)=O	-21	H···H 2.57 Å
C/C(Cl)=N/O with hydrogen chloride, Cl	-26	N···H 1.88 Å
urea, NC(N)=O with ethylene glycol, OCCO	-53	O···H 1.83 Å

11
C/C(Cl)=N/O and Cl, interaction energy -26 kJ/mol
C -0.45 -1.27 1.08
C -0.54 -0.62 -0.26
Cl -1.56 -1.38 -1.42
N 0.11 0.44 -0.51
O -0.06 0.93 -1.79
H -0.05 -2.27 0.98
H -1.44 -1.34 1.52
H 0.20 -0.68 1.72
H 0.49 1.72 -1.79
Cl 2.02 2.77 0.22
H 1.29 1.69 0.24

18
NC(N)=O and OCCO, interaction energy -53 kJ/mol
N 2.63 1.05 1.67
C 1.39 0.69 1.20
N 1.07 -0.62 1.34
O 0.65 1.52 0.69
H 2.76 2.04 1.74
H 3.03 0.50 2.42
H 0.22 -0.95 0.88
H 1.80 -1.29 1.52
O -1.56 1.20 -0.95
C -1.02 0.15 -1.73
C -1.64 -1.16 -1.30
O -1.51 -1.32 0.11
H -0.87 1.46 -0.33
H 0.06 0.11 -1.61
H -1.25 0.33 -2.79
H -1.14 -2.01 -1.76
H -2.70 -1.19 -1.57
H -1.92 -0.53 0.48